Calculated effects of one substituent (gas phase, 298.15 K, ±3 kJ/mol):

Bond dissociation enthalpy:

substituent: molecule | product | bond dissociation enthalpy (kJ/mol)
2-hydroxyethyl: COC(CCO)(Cc1ccc(C#N)cc1)OC | [CH2]OC(CCO)(Cc1ccc(C#N)cc1)OC + [H] | 402.4
H: COC(Cc1ccc(C#N)cc1)OC | [CH2]OC(Cc1ccc(C#N)cc1)OC + [H] | 402.9
cyanomethyl: COC(CC#N)(Cc1ccc(C#N)cc1)OC | [CH2]OC(CC#N)(Cc1ccc(C#N)cc1)OC + [H] | 404.7
acetyl: COC(Cc1ccc(C#N)cc1)(OC)C(C)=O | [CH2]OC(Cc1ccc(C#N)cc1)(OC)C(C)=O + [H] | 409.5
methylsulfonyl: COC(Cc1ccc(C#N)cc1)(OC)S(C)(=O)=O | [CH2]OC(Cc1ccc(C#N)cc1)(OC)S(C)(=O)=O + [H] | 411.2

hydroxy: CN(CC(C)(C)C)C(=O)CO | CN([CH]C(C)(C)C)C(=O)CO + [H] | 405.8
benzyl: CN(CC(C)(C)C)C(=O)CCc1ccccc1 | CN([CH]C(C)(C)C)C(=O)CCc1ccccc1 + [H] | 406.4
methylthio: CSCC(=O)N(C)CC(C)(C)C | CSCC(=O)N(C)[CH]C(C)(C)C + [H] | 407.0
phenyl: CN(CC(C)(C)C)C(=O)Cc1ccccc1 | CN([CH]C(C)(C)C)C(=O)Cc1ccccc1 + [H] | 412.4
methylsulfonyl: CN(CC(C)(C)C)C(=O)CS(C)(=O)=O | CN([CH]C(C)(C)C)C(=O)CS(C)(=O)=O + [H] | 417.5

Deprotonation enthalpy:

substituent: molecule | product | deprotonation enthalpy (kJ/mol)
formyl: O=CC(Br)NC(=O)c1ccccc1 | O=C[C-](Br)NC(=O)c1ccccc1 | 1442.0
cyano: N#CC(Br)NC(=O)c1ccccc1 | N#C[C-](Br)NC(=O)c1ccccc1 | 1454.7
methylsulfonyl: CS(=O)(=O)C(Br)NC(=O)c1ccccc1 | CS(=O)(=O)[C-](Br)NC(=O)c1ccccc1 | 1458.5
carboxy: O=C(NC(Br)C(=O)O)c1ccccc1 | O=C(N[C-](Br)C(=O)O)c1ccccc1 | 1487.5
methoxycarbonyl: COC(=O)C(Br)NC(=O)c1ccccc1 | COC(=O)[C-](Br)NC(=O)c1ccccc1 | 1496.1